Deprotonation enthalpies, computed (gas phase, 298.15 K, from a machine-learned potential, ±2 kJ/mol)

**CCC1CCCCC1C(=O)O**

ion formed,atom,deprotonation enthalpy (kJ/mol)
CCC1CCCCC1C(=O)[O-],O,1440
CCC1CCCC[C-]1C(=O)O,C,1539

**O=[N+]([O-])CC#CCS**

ion formed,atom,deprotonation enthalpy (kJ/mol)
O=[N+]([O-])[CH-]C#CCS,C,1410
O=[N+]([O-])CC#CC[S-],S,1429

**C#CC1CCCC(C#N)N1**

ion formed,atom,deprotonation enthalpy (kJ/mol)
[C-]#CC1CCCC(C#N)N1,C,1532
C#CC1CCCC(C#N)[N-]1,N,1547
C#CC1CCC[C-](C#N)N1,C,1558

**C=CC=C(C=O)S(C)=O**

ion formed,atom,deprotonation enthalpy (kJ/mol)
C=CC=C(C=O)S([CH2-])=O,C,1530

**O=P(O)(O)OCC(O)CCO**

ion formed,atom,deprotonation enthalpy (kJ/mol)
O=P([O-])(O)OCC(O)CCO,O,1349

**C=C=CCCN**

ion formed,atom,deprotonation enthalpy (kJ/mol)
C=C=CCC[NH-],N,1639

**ONC1CCCOOC1**

ion formed,atom,deprotonation enthalpy (kJ/mol)
[O-]NC1CCCOOC1,O,1557
O[N-]C1CCCOOC1,N,1588

**CC(=O)NC1CCN(CN)CC1**

ion formed,atom,deprotonation enthalpy (kJ/mol)
CC(=O)[N-]C1CCN(CN)CC1,N,1490
[CH2-]C(=O)NC1CCN(CN)CC1,C,1566
CC(=O)NC1CCN(C[NH-])CC1,N,1618